Computed tautomers (isolated molecules, 298.15 K, ±1.7 kJ/mol)

tautomer A	tautomer B	ΔH (A to B) (kJ/mol)	ΔG (A to B) (kJ/mol)
C=Cc1cnnc(=O)[nH]1	C=Cc1cnnc(O)n1	-31.5	-28.8
C=Cc1cn[nH]c(=O)n1	C=Cc1cnnc(O)n1	15.4	16.8